Isomers, calculated (isolated molecules, 298.15 K)

C9H13NOS (±0.2 kcal/mol):

isomer: ΔH relative to the lowest isomer listed (kcal/mol)
C=CC[C@H](C=C)S/C=C/C(N)=O: 0.0
C=CC[C@H](C=C)S/C=C\C(N)=O: 1.9

C6H12BrO2P (±0.5 kcal/mol):

CP(C)(=O)[C@H]1C[C@H](Br)CO1: 0.0
CP(C)[C@H](Br)CCC(=O)O: 5.4
CP(C)C[C@H](Br)CC(=O)O: 7.1
CP(C)CC[C@H](Br)C(=O)O: 10.1
CP(C)[C@H](O)CC(=O)CBr: 29.0

C5H11NO4S (±0.5 kcal/mol):

CC(C)N(C(=O)O)S(C)(=O)=O: 0.0
COCN[C@H](C(=O)O)[S@](C)=O: 30.8
O=S(=O)(NCCO)C1(O)CC1: 43.0

C7H13Br (±0.18 kcal/mol):

C[C@H]1CCC[C@@H](Br)C1: 0.0
C[C@H]1CCC[C@H](Br)C1: 0.3

C7H5FN2O4 (±0.6 kcal/mol):

COC(=O)c1ccc(F)nc1[N+](=O)[O-]: 0.0
COC(=O)c1cc(F)cnc1[N+](=O)[O-]: 6.7
O=C(O)N(F)c1ccc([N+](=O)[O-])cc1: 32.5

C11H11NO2 (±0.2 kcal/mol):

C=C(/C=C/C(N)=O)Oc1ccccc1: 0.0
C=C(/C=C\C(N)=O)Oc1ccccc1: 5.7